**Conformers (calculated, gas phase, atoms numbered as in the SMILES, hydrogens last, from a machine-learned potential, ±0.004 eV)**

**O=C[C@H]1C[C@H](OC(=O)[C@]23NCSCC[C@@H]2SCS3)C[C@H]1C(=O)O**

conformer,shape,energy above the lowest (eV)
1,O1-C2-C3-C4 -39°; C4-C5-O6-C7 166°; C5-O6-C7-O8 -1°; O6-C7-C9-N10 -21°; C19-C20-C21-O22 134°,0.000
2,O1-C2-C3-C4 136°; C4-C5-O6-C7 77°; C5-O6-C7-O8 5°; O6-C7-C9-N10 -160°; C19-C20-C21-O22 -126°; hydrogen bond N10-H···O8 2.06 Å,0.142
3,O1-C2-C3-C4 -110°; C4-C5-O6-C7 -67°; C5-O6-C7-O8 4°; O6-C7-C9-N10 -161°; C19-C20-C21-O22 -21°; hydrogen bond N10-H···O8 2.04 Å,0.166
4,O1-C2-C3-C4 -51°; C4-C5-O6-C7 85°; C5-O6-C7-O8 1°; O6-C7-C9-N10 45°; C19-C20-C21-O22 -8°,0.195
5,O1-C2-C3-C4 -112°; C4-C5-O6-C7 160°; C5-O6-C7-O8 0°; O6-C7-C9-N10 -23°; C19-C20-C21-O22 -19°,0.198

**O=C[C@H]1C[C@@H](OC(=O)[C@]23NCSCC[C@H]2SCS3)C[C@@H]1C(=O)O**

conformer,shape,energy above the lowest (eV)
1,O1-C2-C3-C4 -3°; C4-C5-O6-C7 -75°; C5-O6-C7-O8 -9°; O6-C7-C9-N10 156°; C19-C20-C21-O22 -11°,0.000
2,O1-C2-C3-C4 -121°; C4-C5-O6-C7 -75°; C5-O6-C7-O8 3°; O6-C7-C9-N10 -44°; C19-C20-C21-O22 -113°,0.024
3,O1-C2-C3-C4 -123°; C4-C5-O6-C7 -164°; C5-O6-C7-O8 -4°; O6-C7-C9-N10 160°; C19-C20-C21-O22 -107°,0.049
4,O1-C2-C3-C4 -133°; C4-C5-O6-C7 -173°; C5-O6-C7-O8 5°; O6-C7-C9-N10 -45°; C19-C20-C21-O22 -10°; hydrogen bond O23-H···O1 1.88 Å,0.079

**CC(C)(C)/C=C/C(=O)OC[N+](=O)[O-]**

conformer,shape,energy above the lowest (eV)
1,C1-C2-C5-C6 122°; C5-C6-C7-O8 2°; C6-C7-O9-C10 177°; C7-O9-C10-N11 -79°; O9-C10-N11-O12 -179°,0.000
2,C1-C2-C5-C6 -1°; C5-C6-C7-O8 175°; C6-C7-O9-C10 175°; C7-O9-C10-N11 -80°; O9-C10-N11-O12 3°,0.021
3,C1-C2-C5-C6 1°; C5-C6-C7-O8 178°; C6-C7-O9-C10 177°; C7-O9-C10-N11 -80°; O9-C10-N11-O12 3°,0.021

**CC(C)(C)/C=C\C(=O)OC[N+](=O)[O-]**

conformer,shape,energy above the lowest (eV)
1,C1-C2-C5-C6 179°; C5-C6-C7-O8 3°; C6-C7-O9-C10 176°; C7-O9-C10-N11 -78°; O9-C10-N11-O12 2°,0.000
2,C1-C2-C5-C6 -56°; C5-C6-C7-O8 -12°; C6-C7-O9-C10 -177°; C7-O9-C10-N11 78°; O9-C10-N11-O12 177°,0.001
3,C1-C2-C5-C6 -60°; C5-C6-C7-O8 -1°; C6-C7-O9-C10 176°; C7-O9-C10-N11 -80°; O9-C10-N11-O12 5°,0.001
4,C1-C2-C5-C6 -152°; C5-C6-C7-O8 124°; C6-C7-O9-C10 -175°; C7-O9-C10-N11 79°; O9-C10-N11-O12 -1°,0.127